## Isomers, calculated (isolated molecules, 298.15 K)

### C10H18FNO2S (±0.7 kcal/mol)

isomer	enthalpy above the lowest of these (kcal/mol)
CS(=O)(=O)[C@H]1CC[C@@H]2[C@H](N)CC[C@]2(F)C1	0.0
OCC[C@H]1[C@H]2C[C@@H](F)S[C@H]2N[C@@H]1CCO	14.7

### C9H12FNO (±0.2 kcal/mol)

isomer	enthalpy above the lowest of these (kcal/mol)
C#C[C@]1(C)[C@@H](F)C[C@]1(C)/C=N/O	0.0
C#C[C@]1(C)[C@H](F)C[C@]1(C)/C=N/O	1.5
C#C[C@]1(C)[C@H](F)C[C@]1(C)/C=N\O	2.3
C#C[C@]1(C)[C@H](F)C[C@@]1(C)/C=N\O	3.0

### C13H24OS (±0.2 kcal/mol)

isomer	enthalpy above the lowest of these (kcal/mol)
CC(C)[C@]12[C@@H](C)CCC[C@H]1[C@H](S)C[C@H]2O	0.0
CC(C)[C@]12[C@@H](C)CCC[C@H]1[C@@H](S)C[C@@H]2O	1.7
CC(C)[C@]12[C@@H](C)CCC[C@@H]1[C@@H](S)C[C@@H]2O	4.5
CC(C)[C@]12[C@@H](C)CCC[C@@H]1[C@H](S)C[C@@H]2O	8.0

### C8H10 (±0.4 kcal/mol)

isomer	enthalpy above the lowest of these (kcal/mol)
C#CCC(=C)/C=C/C	0.0
C#C[C@H]1C[C@@H]1CC=C	11.8
C#CC[C@H]1C[C@@H]1C=C	12.5

### C11H22N2 (±0.2 kcal/mol)

isomer	enthalpy above the lowest of these (kcal/mol)
C1CNCC[C@H]2CCNCC[C@H]2C1	0.0
C1CNCC[C@H]2CCNCC[C@@H]2C1	1.2

### C8H7ClF3NO2 (±0.7 kcal/mol)

isomer	enthalpy above the lowest of these (kcal/mol)
COCc1nccc(Cl)c1OC(F)(F)F	0.0
OC#CN1CO[C@H](C(F)(F)F)[C@]2(Cl)C[C@H]12	69.4

### C9H14O3 (±0.2 kcal/mol)

isomer	enthalpy above the lowest of these (kcal/mol)
C=C[C@H](OC)OC/C=C/C(C)=O	0.0
C=C[C@H](OC)OC/C=C\C(C)=O	0.7

### C11H12BrN3O2 (±0.3 kcal/mol)

isomer	enthalpy above the lowest of these (kcal/mol)
C[C@H](Br)Oc1cccc([C@H](O)c2c[nH]nn2)c1	0.0
C[C@H](Br)Oc1cccc([C@@H](O)c2c[nH]nn2)c1	1.2